Computed isomers (isolated molecules, 298.15 K, machine-learned potential, ±0.01 eV):

**C12H22N2**

isomer: relative enthalpy (eV)
C1CN[C@@]23CCC[C@H]2CNCC[C@H]3C1: 0.000
C1CN[C@@]23CCC[C@@H]2CNCC[C@@H]3C1: 0.024
C1CN[C@@]23CCC[C@@H]2CNCC[C@H]3C1: 0.046
C1CN[C@@]23CCC[C@H]2CNCC[C@@H]3C1: 0.323

**C10H17NS**

C1CC[C@@]23CCS[C@@H]2NC[C@H]3C1: 0.000
C1CC[C@@]23CCS[C@@H]2NC[C@@H]3C1: 0.103
C1CC[C@@]23CCS[C@H]2NC[C@H]3C1: 0.522
C1CC[C@@]23CCS[C@H]2NC[C@@H]3C1: 1.544

**C10H10O3**

O=C(O)/C=C/c1cccc(CO)c1: 0.000
O=C(O)/C=C\c1cccc(CO)c1: 0.208

**C14H16BrNO4S2**

CS(=O)(=O)c1c(/C=N/O)cccc1O[C@@]1(Br)C[C@H]2CC[C@H]2S1: 0.000
CS(=O)(=O)c1c(/C=N\O)cccc1O[C@@]1(Br)C[C@@H]2CC[C@@H]2S1: 0.038